Enthalpies of homolysis (computed, gas phase, 298.15 K, ±0.4 kcal/mol):

CC(=O)c1ncon1

bond: radicals formed; enthalpy of homolysis (kcal/mol)
- C-C: methyl radical, [CH3] + O=[C]c1ncon1; 88.8
- C-H: [CH2]C(=O)c1ncon1 + hydrogen atom, [H]; 95.8
- C-C: acetyl radical, C[C]=O + [c]1ncon1; 100.8
- C-H: CC(=O)c1n[c]on1 + hydrogen atom, [H]; 119.7

O=CCN=CCO

- C-N: [CH2]C=O + [N]=CCO; 69.8
- C-C: formyl radical, [CH]=O + [CH2]N=CCO; 71.0
- C-H: O=CCN=C[CH]O + hydrogen atom, [H]; 78.6
- C-H: O=C[CH]N=CCO + hydrogen atom, [H]; 81.3
- C-O: [CH2]C=NCC=O + hydroxyl radical, [OH]; 84.3
- C-C: [CH]=NCC=O + [CH2]O; 89.4
- C-H: O=[C]CN=CCO + hydrogen atom, [H]; 90.0
- C-H: O=CCN=[C]CO + hydrogen atom, [H]; 99.6
- O-H: [O]CC=NCC=O + hydrogen atom, [H]; 108.5